# Conformers (calculated, gas phase, atoms numbered as in the SMILES, hydrogens last, ±0.1 kcal/mol)

## COc1ccc([C@@H]2CCC=C[C@H]2Cl)cc1

conformer: shape | relative energy (kcal/mol)
- 1: C1-O2-C3-C4 0°; C5-C6-C7-C8 -122° | 0.00
- 2: C1-O2-C3-C4 0°; C5-C6-C7-C8 57° | 0.16
- 3: C1-O2-C3-C4 0°; C5-C6-C7-C8 93° | 0.45
- 4: C1-O2-C3-C4 0°; C5-C6-C7-C8 -87° | 0.55

## COc1ccc([C@@H]2CCC=C[C@H]2SC)cc1

- 1: C1-O2-C3-C4 -180°; C5-C6-C7-C8 57°; C11-C12-S13-C14 -149° | 0.00
- 2: C1-O2-C3-C4 1°; C5-C6-C7-C8 57°; C11-C12-S13-C14 -150° | 0.17
- 3: C1-O2-C3-C4 -1°; C5-C6-C7-C8 -122°; C11-C12-S13-C14 61° | 0.29
- 4: C1-O2-C3-C4 0°; C5-C6-C7-C8 93°; C11-C12-S13-C14 -160° | 0.36
- 5: C1-O2-C3-C4 -1°; C5-C6-C7-C8 -87°; C11-C12-S13-C14 -159° | 0.47

## CP(C)[C@@H]1C=CCC[C@@H]1C1CCC1

- 1: C1-P2-C4-C5 -147°; C8-C9-C10-C11 167° | 0.00
- 2: C1-P2-C4-C5 -65°; C8-C9-C10-C11 70° | 0.32
- 3: C1-P2-C4-C5 -69°; C8-C9-C10-C11 154° | 1.26
- 4: C1-P2-C4-C5 -142°; C8-C9-C10-C11 69° | 1.70
- 5: C1-P2-C4-C5 40°; C8-C9-C10-C11 53° | 3.75

## CP(C)[C@@H]1C=CCC[C@H]1C1CCC1

- 1: C1-P2-C4-C5 -156°; C8-C9-C10-C11 -164° | 0.00
- 2: C1-P2-C4-C5 -56°; C8-C9-C10-C11 87° | 0.77
- 3: C1-P2-C4-C5 45°; C8-C9-C10-C11 -59° | 0.80
- 4: C1-P2-C4-C5 39°; C8-C9-C10-C11 -66° | 1.27
- 5: C1-P2-C4-C5 46°; C8-C9-C10-C11 168° | 2.04

## CP(C)[C@@H]1C=CCC[C@H]1CC#N

- 1: C1-P2-C4-C5 -158°; C8-C9-C10-C11 -55° | 0.00
- 2: C1-P2-C4-C5 43°; C8-C9-C10-C11 -64° | 0.27
- 3: C1-P2-C4-C5 -68°; C8-C9-C10-C11 -174° | 1.23
- 4: C1-P2-C4-C5 -140°; C8-C9-C10-C11 67° | 2.04
- 5: C1-P2-C4-C5 68°; C8-C9-C10-C11 -65° | 2.72

## CP(C)[C@@H]1C=CCC[C@@H]1CN

- 1: C1-P2-C4-C5 47°; C8-C9-C10-N11 -179°; C9-C10-N11-H28 81° | 0.00
- 2: C1-P2-C4-C5 28°; C8-C9-C10-N11 180°; C9-C10-N11-H28 170° | 0.82
- 3: C1-P2-C4-C5 35°; C8-C9-C10-N11 68°; C9-C10-N11-H28 70° | 1.06
- 4: C1-P2-C4-C5 -168°; C8-C9-C10-N11 157°; C9-C10-N11-H28 85° | 1.45
- 5: C1-P2-C4-C5 -47°; C8-C9-C10-N11 -45°; C9-C10-N11-H28 -46° | 1.84